Computed reaction thermochemistry (isolated molecules, 298.15 K, ±0.8 kcal/mol)

reaction: type | heat of reaction (kcal/mol)
C=Cc1cscc1C(=O)O + C=CC=C ⇌ O=C(O)c1cscc1C1CC=CCC1: Diels-Alder reaction with 1,3-butadiene | -38.8
C=Cc1cscc1C(=O)O + [H][H] ⇌ CCc1cscc1C(=O)O: hydrogenation of the C=C bond | -29.7
C=Cc1cscc1C(=O)O + Cl ⇌ CC(Cl)c1cscc1C(=O)O: addition of hydrogen chloride to the C=C bond | -15.5
C=Cc1cscc1C(=O)O + C ⇌ C=C + Cc1cscc1C(=O)O: exchange of groups with methane | 5.2
CCOB(O)n1nc2c(n1)SC(S(C)(=O)=O)C2 + ClCl ⇌ CCOB(O)n1nc2c(n1)SC(S(=O)(=O)CCl)C2 + Cl: chlorination of a saturated carbon | -22.5
CCOB(O)n1nc2c(n1)SC(S(C)(=O)=O)C2 + OO ⇌ CCOB(O)n1nc2c(n1)S(=O)C(S(C)(=O)=O)C2 + O: oxidation of the sulfur atom with hydrogen peroxide | -43.6
CCOB(O)n1nc2c(n1)SC(S(C)(=O)=O)C2 + C ⇌ CC + COB(O)n1nc2c(n1)SC(S(C)(=O)=O)C2: exchange of groups with methane | 3.9
CCOB(O)n1nc2c(n1)SC(S(C)(=O)=O)C2 + ClCl ⇌ CCOB(O)n1nc2c(n1)SC(Cl)(S(C)(=O)=O)C2 + Cl: chlorination of a saturated carbon | -24.8
C#CCC=Cc1cccc(C(C)=O)c1 + C#N ⇌ C#CCC=Cc1cccc(C(C)(O)C#N)c1: addition of hydrogen cyanide to the carbonyl group | -7.9
C#CCC=Cc1cccc(C(C)=O)c1 + NO ⇌ C#CCC=Cc1cccc(C(C)=NO)c1 + O: oxime formation | -9.7
C#CCC=Cc1cccc(C(C)=O)c1 + ClCl ⇌ C#CCC=Cc1cc(C(C)=O)ccc1Cl + Cl: chlorination of the aromatic ring | -28.8
C#CCC=Cc1cccc(C(C)=O)c1 + Cl ⇌ C#CCCC(Cl)c1cccc(C(C)=O)c1: addition of hydrogen chloride to the C=C bond | -13.4
CS(=O)(=O)CC(=O)Nc1cccc(N)c1 + ClCl ⇌ Nc1cccc(NC(=O)CS(=O)(=O)CCl)c1 + Cl: chlorination of a saturated carbon | -20.9
CS(=O)(=O)CC(=O)Nc1cccc(N)c1 + O[N+](=O)[O-] ⇌ CS(=O)(=O)CC(=O)Nc1ccc([N+](=O)[O-])c(N)c1 + O: nitration of the aromatic ring with nitric acid | -32.9
CS(=O)(=O)CC(=O)Nc1cccc(N)c1 + O ⇌ CS(=O)(=O)CC(=O)O + Nc1cccc(N)c1: hydrolysis of the C(=O)-N bond | 6.9
CS(=O)(=O)CC(=O)Nc1cccc(N)c1 + ClCl ⇌ CS(=O)(=O)C(Cl)C(=O)Nc1cccc(N)c1 + Cl: chlorination of a saturated carbon | -21.4
CNNC1CSCOC1C(=O)C(C)=O + NO ⇌ CNNC1CSCOC1C(=O)C(C)=NO + O: oxime formation | -11.9
CNNC1CSCOC1C(=O)C(C)=O + OO ⇌ CNNC1CS(=O)COC1C(=O)C(C)=O + O: oxidation of the sulfur atom with hydrogen peroxide | -47.6
CNNC1CSCOC1C(=O)C(C)=O + CO ⇌ CNNC1CSCOC1C(=O)C(C)(O)OC: addition of methanol to the carbonyl group | -9.0
CNNC1CSCOC1C(=O)C(C)=O + CO ⇌ CNNC1CSCOC1C(O)(OC)C(C)=O: addition of methanol to the carbonyl group | -11.3
Cc1csc(C(N)=O)n1 + O[N+](=O)[O-] ⇌ Cc1nc(C(N)=O)sc1[N+](=O)[O-] + O: nitration of the aromatic ring with nitric acid | -23.6
Cc1csc(C(N)=O)n1 + ClCl ⇌ NC(=O)c1nc(CCl)cs1 + Cl: chlorination of a saturated carbon | -25.6
Cc1csc(C(N)=O)n1 + O ⇌ Cc1csc(C(=O)O)n1 + N: hydrolysis of the C(=O)-N bond | 4.6
C=CCOC(=O)C(O)CN + Br ⇌ NCC(O)C(=O)OCCCBr: addition of hydrogen bromide to the C=C bond | -20.1
C=CCOC(=O)C(O)CN + C ⇌ C=CC + COC(=O)C(O)CN: exchange of groups with methane | 3.6
C=CCOC(=O)C(O)CN + Cl ⇌ CC(Cl)COC(=O)C(O)CN: addition of hydrogen chloride to the C=C bond | -17.0
C=CCOC(=O)C(O)CN ⇌ C=CCOC(=O)C=CN + O: loss of water | -1.9